**Geometry (calculated, gas phase, Å, at the energy minimum)**

CC(=O)NCN(C)/C=C/N(C)C, C8H17N3O

Rotational constants (GHz): 1.787, 0.394, 0.376

29
CC(=O)NCN(C)/C=C/N(C)C
H -0.716 0.671 -1.669
H 1.237 -0.299 -2.370
C -0.421 -0.953 -0.353
H 0.785 0.307 1.980
C 2.549 2.063 2.460
O 3.790 0.539 1.101
N -2.565 0.094 -0.899
H -3.101 -1.910 -0.444
H -2.842 -0.834 0.945
C 1.640 -1.238 0.806
H 2.678 -1.511 0.639
H 1.503 2.308 2.630
H 1.494 0.882 -1.072
H 2.699 -0.378 -1.366
H -4.250 0.568 -2.031
N 0.973 -1.091 -0.467
C 1.633 -0.167 -1.364
H -3.203 -0.653 -2.787
H -0.872 -1.680 0.310
C 2.735 0.802 1.651
C -3.231 -0.883 -0.071
H 3.040 1.930 3.423
H -4.294 -0.656 -0.044
N 1.658 -0.035 1.621
C -3.215 0.267 -2.186
H 3.040 2.882 1.943
H -2.708 1.049 -2.748
H 1.139 -2.029 1.362
C -1.174 -0.046 -1.000

CC(=O)NCN(C)/C=C\c1ccc(F)cc1, C12H15FN2O

Rotational constants (GHz): 0.800, 0.328, 0.273

31
CC(=O)NCN(C)/C=C\c1ccc(F)cc1
H 0.638 0.084 -1.566
H 0.165 -0.902 0.491
C -2.963 -1.725 -1.440
C 2.512 2.289 0.065
N 1.265 1.704 -0.418
C 2.114 -1.074 1.105
O 3.274 -0.726 0.962
C -1.745 0.525 -0.347
H 2.403 3.371 0.109
C 0.124 2.197 0.183
C -2.343 -0.821 -2.283
H 2.076 -3.039 1.906
C 1.696 -2.054 2.173
H 0.305 3.135 0.692
F -3.546 -2.813 -1.967
C -1.742 0.303 -1.728
H -2.345 -0.995 -3.349
N 1.113 -0.628 0.299
C -1.140 1.727 0.255
H 2.358 0.127 -1.148
H 2.156 -1.761 3.112
H -2.437 -0.242 1.535
H 3.311 2.052 -0.633
H -3.515 -2.261 0.554
C 1.352 0.306 -0.779
H 2.799 1.911 1.048
H -1.808 2.333 0.852
C -3.011 -1.537 -0.070
H 0.616 -2.113 2.294
C -2.405 -0.407 0.466
H -1.279 1.034 -2.376

CC(=O)NCN(C)/C=C/c1ccccc1, C12H16N2O

Rotational constants (GHz): 1.419, 0.223, 0.218

31
CC(=O)NCN(C)/C=C/c1ccccc1
C 0.896 -2.099 -0.618
H -0.537 2.430 -1.680
C -0.626 3.645 2.624
H -1.125 4.468 3.124
H -0.994 -1.587 0.319
H -2.185 0.354 1.134
H -2.931 -0.551 -0.195
C 3.099 -3.814 -0.975
H 0.513 -3.262 1.143
C 2.836 -2.802 -1.894
H 3.476 -2.678 -2.757
C 1.165 -3.131 0.289
H -2.141 2.786 -1.005
H 0.334 2.533 0.570
C 2.252 -3.977 0.115
C -2.546 0.423 0.101
C -1.378 3.316 1.359
H 0.414 3.902 2.433
C -1.216 2.240 -0.850
C -0.404 -0.007 -0.938
H 2.438 -4.764 0.833
N -0.621 2.767 0.363
H 1.540 -1.207 -2.470
H 0.371 0.393 -1.584
N -1.501 0.826 -0.817
C 1.745 -1.961 -1.723
H -0.652 2.777 3.283
O -2.573 3.515 1.237
H -3.346 1.156 0.068
C -0.249 -1.219 -0.374
H 3.945 -4.472 -1.115